# Bond dissociation enthalpies, calculated (gas phase, 298.15 K, ±2 kJ/mol)

## Cc1ccc(C2C=CC(F)C=C2)cc1

bond	radicals formed	bond dissociation enthalpy (kJ/mol)
C-H	Cc1ccc([C]2C=CC(F)C=C2)cc1 + [H] (hydrogen atom)	296
C-H	Cc1ccc(C2C=C[C](F)C=C2)cc1 + [H] (hydrogen atom)	319
C-C	Cc1cc[c]cc1 + FC1C=C[CH]C=C1	331
C-H	[CH2]c1ccc(C2C=CC(F)C=C2)cc1 + [H] (hydrogen atom)	374
C-F	Cc1ccc(C2C=C[CH]C=C2)cc1 + [F] (fluorine atom)	375
C-C	[CH3] (methyl radical) + FC1C=CC(c2cc[c]cc2)C=C1	433
C-H	Cc1ccc(C2[C]=CC(F)C=C2)cc1 + [H] (hydrogen atom)	463
C-H	Cc1ccc(C2C=[C]C(F)C=C2)cc1 + [H] (hydrogen atom)	466
C-H	Cc1c[c]c(C2C=CC(F)C=C2)cc1 + [H] (hydrogen atom)	471
C-H	Cc1[c]cc(C2C=CC(F)C=C2)cc1 + [H] (hydrogen atom)	471

## CCc1ncc[nH]1

bond	radicals formed	bond dissociation enthalpy (kJ/mol)
C-C	[CH3] (methyl radical) + [CH2]c1ncc[nH]1	324
C-H	C[CH]c1ncc[nH]1 + [H] (hydrogen atom)	363
N-H	CCC1=NC=C[N]1 + [H] (hydrogen atom)	390
C-H	[CH2]Cc1ncc[nH]1 + [H] (hydrogen atom)	423
C-C	[CH2]C (ethyl radical) + [c]1ncc[nH]1	454
C-H	CCc1n[c]c[nH]1 + [H] (hydrogen atom)	491
C-H	CCc1nc[c][nH]1 + [H] (hydrogen atom)	502

## Nc1ccc(C(Br)c2ccccc2)cc1

bond	radicals formed	bond dissociation enthalpy (kJ/mol)
C-Br	Nc1ccc([CH]c2ccccc2)cc1 + [Br] (bromine atom)	218
C-H	Nc1ccc([C](Br)c2ccccc2)cc1 + [H] (hydrogen atom)	344
C-C	Nc1ccc([CH]Br)cc1 + [c]1ccccc1 (phenyl radical)	372
N-H	[NH]c1ccc(C(Br)c2ccccc2)cc1 + [H] (hydrogen atom)	379
C-C	Nc1cc[c]cc1 + Br[CH]c1ccccc1	380
C-N	[NH2] (amino radical) + BrC(c1cc[c]cc1)c1ccccc1	438
C-H	Nc1c[c]c(C(Br)c2ccccc2)cc1 + [H] (hydrogen atom)	470
C-H	Nc1ccc(C(Br)c2c[c]ccc2)cc1 + [H] (hydrogen atom)	471
C-H	Nc1ccc(C(Br)c2cc[c]cc2)cc1 + [H] (hydrogen atom)	472
C-H	Nc1ccc(C(Br)c2[c]cccc2)cc1 + [H] (hydrogen atom)	473
C-H	Nc1[c]cc(C(Br)c2ccccc2)cc1 + [H] (hydrogen atom)	474

## COC(=O)c1cc(O)no1

bond	radicals formed	bond dissociation enthalpy (kJ/mol)
C-O	[CH3] (methyl radical) + [O]C(=O)c1cc(O)no1	379
O-H	COC(=O)c1cc([O])no1 + [H] (hydrogen atom)	396
C-H	[CH2]OC(=O)c1cc(O)no1 + [H] (hydrogen atom)	417
C-O	C[O] (methoxy radical) + O=[C]c1cc(O)no1	424
C-C	CO[C]=O + Oc1c[c]on1	459
C-O	COC(=O)c1c[c]no1 + [OH] (hydroxyl radical)	493
C-H	COC(=O)c1[c]c(O)no1 + [H] (hydrogen atom)	516